Bond lengths and angles, computed (isolated molecules, atoms numbered as in the SMILES, hydrogens last):

C[C@@]1([C@@H](N)C(F)F)CCCN(CN)C1

bond: length (Å)
C1-C2: 1.534
C2-C3: 1.548
C3-N4: 1.464
C3-C5: 1.517
C5-F6: 1.357
C5-F7: 1.368
C2-C8: 1.534
C8-C9: 1.525
C9-C10: 1.520
C10-N11: 1.456
N11-C12: 1.449
C12-N13: 1.452
N11-C14: 1.462
C14-C2: 1.535
C1-H15: 1.086
C1-H16: 1.093
C1-H17: 1.090
C3-H18: 1.099
N4-H19: 1.011
N4-H20: 1.009
C5-H21: 1.087
C8-H22: 1.091
C8-H23: 1.094
C9-H24: 1.091
C9-H25: 1.091
C10-H26: 1.105
C10-H27: 1.091
C12-H28: 1.102
C12-H29: 1.095
N13-H30: 1.011
N13-H31: 1.010
C14-H32: 1.098
C14-H33: 1.090

angle: value (degrees)
C1-C2-C3: 107.8
C1-C2-C8: 110.7
C1-C2-C14: 107.9
C3-C2-C8: 112.0
C3-C2-C14: 110.0
C8-C2-C14: 108.5
C2-C3-N4: 110.7
C2-C3-C5: 115.7
N4-C3-C5: 103.9
C3-C5-F6: 112.6
C3-C5-F7: 108.4
F6-C5-F7: 106.1
C2-C8-C9: 111.3
C8-C9-C10: 110.4

C[C@@]1([C@@H](Nc2cnncn2)N(O)C(F)F)C[C@@H](C(F)F)N1

bond: length (Å)
C1-C2: 1.512
C2-C3: 1.540
C3-N4: 1.445
N4-C5: 1.356
C5:C6: 1.414
C6:N7: 1.318
N7:N8: 1.339
N8:C9: 1.327
C9:N10: 1.334
C3-N11: 1.465
N11-O12: 1.429
N11-C13: 1.420
C13-F14: 1.349
C13-F15: 1.361
C2-C16: 1.547
C16-C17: 1.539
C17-C18: 1.502
C18-F19: 1.363
C18-F20: 1.358
C17-N21: 1.487
N21-C2: 1.504
N10:C5: 1.329
C1-H22: 1.091
C1-H23: 1.089
C1-H24: 1.090
C3-H25: 1.091
N4-H26: 1.010
C6-H27: 1.081
C9-H28: 1.081
O12-H29: 0.979
C13-H30: 1.085
C16-H31: 1.085
C16-H32: 1.088
C17-H33: 1.089
C18-H34: 1.090
N21-H35: 1.015

angle: value (degrees)
C1-C2-C3: 110.2
C1-C2-C16: 115.7
C1-C2-N21: 114.0
C3-C2-C16: 115.5
C3-C2-N21: 109.5
C16-C2-N21: 90.6
C2-C3-N4: 113.8
C2-C3-N11: 106.5
N4-C3-N11: 111.2
C3-N4-C5: 123.7
N4-C5-C6: 123.4
N4-C5-N10: 117.5
C6-C5-N10: 119.1
C5-C6-N7: 121.8

C[C@@]1([C@@H](Nc2cnncn2)N(O)C(F)F)C[C@H](C(F)F)N1

bond: length (Å)
C1-C2: 1.514
C2-C3: 1.544
C3-N4: 1.442
N4-C5: 1.345
C5:C6: 1.420
C6:N7: 1.308
N7:N8: 1.353
N8:C9: 1.318
C9:N10: 1.343
C3-N11: 1.461
N11-O12: 1.430
N11-C13: 1.420
C13-F14: 1.348
C13-F15: 1.362
C2-C16: 1.545
C16-C17: 1.539
C17-C18: 1.505
C18-F19: 1.359
C18-F20: 1.358
C17-N21: 1.478
N21-C2: 1.500
N10:C5: 1.327
C1-H22: 1.091
C1-H23: 1.090
C1-H24: 1.091
C3-H25: 1.090
N4-H26: 1.006
C6-H27: 1.083
C9-H28: 1.082
O12-H29: 0.979
C13-H30: 1.085
C16-H31: 1.085
C16-H32: 1.086
C17-H33: 1.091
C18-H34: 1.090
N21-H35: 1.012

angle: value (degrees)
C1-C2-C3: 109.4
C1-C2-C16: 114.0
C1-C2-N21: 112.9
C3-C2-C16: 118.2
C3-C2-N21: 111.5
C16-C2-N21: 89.6
C2-C3-N4: 114.8
C2-C3-N11: 106.2
N4-C3-N11: 110.9
C3-N4-C5: 121.9
N4-C5-C6: 121.1
N4-C5-N10: 119.3
C6-C5-N10: 119.6
C5-C6-N7: 121.9